Computed conformers (gas phase, atoms numbered as in the SMILES, hydrogens last, ±0.4 kJ/mol):

COC(=O)N1CCCO1

conformer	shape	energy above the lowest (kJ/mol)
1	C1-O2-C3-O4 1°; O2-C3-N5-C6 -148°	0.00
2	C1-O2-C3-O4 2°; O2-C3-N5-C6 -47°	3.92
3	C1-O2-C3-O4 -157°; O2-C3-N5-C6 165°	24.53

CC(C)[C@H]1CCC[C@H](CN)O1

conformer	shape	energy above the lowest (kJ/mol)
1	C1-C2-C4-C5 65°; C7-C8-C9-N10 177°; C8-C9-N10-H29 179°; C2 on C4 axial; C9 on C8 equatorial	0.00
2	C1-C2-C4-C5 -63°; C7-C8-C9-N10 -179°; C8-C9-N10-H29 51°; C2 on C4 equatorial; C9 on C8 axial	3.90
3	C1-C2-C4-C5 62°; C7-C8-C9-N10 -61°; C8-C9-N10-H29 -61°; C2 on C4 axial; C9 on C8 equatorial	4.08
4	C1-C2-C4-C5 -64°; C7-C8-C9-N10 69°; C8-C9-N10-H29 -171°; C2 on C4 equatorial; C9 on C8 axial	8.65
5	C1-C2-C4-C5 66°; C7-C8-C9-N10 68°; C8-C9-N10-H29 54°; C2 on C4 equatorial; C9 on C8 axial	11.43

O=C(O)[SiH2]OCB(O)O

conformer	shape	energy above the lowest (kJ/mol)
1	O1-C2-O3-H10 0°; O1-C2-Si4-O5 7°; C2-Si4-O5-C6 -63°; Si4-O5-C6-B7 -180°; O5-C6-B7-O8 179°; hydrogen bond O9-H···O5 2.17 Å	0.00
2	O1-C2-O3-H10 0°; O1-C2-Si4-O5 172°; C2-Si4-O5-C6 69°; Si4-O5-C6-B7 -178°; O5-C6-B7-O8 -178°; hydrogen bond O9-H···O5 2.17 Å	1.01
3	O1-C2-O3-H10 0°; O1-C2-Si4-O5 -1°; C2-Si4-O5-C6 -180°; Si4-O5-C6-B7 180°; O5-C6-B7-O8 0°; hydrogen bond O8-H···O5 2.16 Å	4.59
4	O1-C2-O3-H10 0°; O1-C2-Si4-O5 12°; C2-Si4-O5-C6 -63°; Si4-O5-C6-B7 -177°; O5-C6-B7-O8 1°; hydrogen bond O8-H···O5 2.17 Å	10.38
5	O1-C2-O3-H10 0°; O1-C2-Si4-O5 180°; C2-Si4-O5-C6 -179°; Si4-O5-C6-B7 178°; O5-C6-B7-O8 179°; hydrogen bond O9-H···O5 2.14 Å	16.50

NC(=O)[C@]1([C@H](O)n2ncnc2N)CCCSC1

conformer	shape	energy above the lowest (kJ/mol)
1	H18-N1-C2-O3 170°; N1-C2-C4-C5 -156°; C2-C4-C5-O6 -172°; C4-C5-O6-H21 -97°; C4-C5-N7-N8 83°; hydrogen bond O6-H···N8 2.14 Å; hydrogen bond N12-H···O3 1.94 Å	0.00
2	H18-N1-C2-O3 -176°; N1-C2-C4-C5 -169°; C2-C4-C5-O6 -54°; C4-C5-O6-H21 54°; C4-C5-N7-N8 -85°; hydrogen bond O6-H···O3 1.74 Å; hydrogen bond N12-H···O6 2.08 Å	0.31
3	H18-N1-C2-O3 19°; N1-C2-C4-C5 -70°; C2-C4-C5-O6 64°; C4-C5-O6-H21 178°; C4-C5-N7-N8 -96°; C2 on C4 axial; C5 on C4 equatorial	13.43
4	H18-N1-C2-O3 1°; N1-C2-C4-C5 -149°; C2-C4-C5-O6 -63°; C4-C5-O6-H21 52°; C4-C5-N7-N8 22°; hydrogen bond O6-H···O3 1.76 Å	15.78

NC(=O)[C@]1([C@@H](O)n2ncnc2N)CCCSC1

conformer	shape	energy above the lowest (kJ/mol)
1	H18-N1-C2-O3 -4°; N1-C2-C4-C5 -165°; C2-C4-C5-O6 55°; C4-C5-O6-H21 -69°; C4-C5-N7-N8 90°; C2 on C4 axial; C5 on C4 equatorial; hydrogen bond O6-H···O3 1.95 Å; hydrogen bond N12-H···O6 2.10 Å	0.00
2	H18-N1-C2-O3 -161°; N1-C2-C4-C5 -175°; C2-C4-C5-O6 167°; C4-C5-O6-H21 98°; C4-C5-N7-N8 -85°; C2 on C4 axial; C5 on C4 equatorial; hydrogen bond O6-H···N8 2.07 Å; hydrogen bond N12-H···O3 1.91 Å	4.37
3	H18-N1-C2-O3 3°; N1-C2-C4-C5 -155°; C2-C4-C5-O6 -59°; C4-C5-O6-H21 50°; C4-C5-N7-N8 -11°; hydrogen bond O6-H···O3 1.81 Å	4.90
4	H18-N1-C2-O3 -159°; N1-C2-C4-C5 172°; C2-C4-C5-O6 172°; C4-C5-O6-H21 97°; C4-C5-N7-N8 -86°; hydrogen bond O6-H···N8 2.09 Å; hydrogen bond N12-H···O3 1.92 Å	12.85
5	H18-N1-C2-O3 -157°; N1-C2-C4-C5 -72°; C2-C4-C5-O6 72°; C4-C5-O6-H21 93°; C4-C5-N7-N8 -81°; C2 on C4 axial; C5 on C4 equatorial; hydrogen bond N1-H···O6 2.21 Å; hydrogen bond O6-H···N8 2.15 Å	18.74

CSCC(=O)OC(=O)C[S@](C)=O

conformer	shape	energy above the lowest (kJ/mol)
1	C1-S2-C3-C4 -68°; S2-C3-C4-O5 1°; C3-C4-O6-C7 -158°; C4-O6-C7-O8 -155°; O6-C7-C9-S10 61°	0.00
2	C1-S2-C3-C4 62°; S2-C3-C4-O5 -107°; C3-C4-O6-C7 -122°; C4-O6-C7-O8 10°; O6-C7-C9-S10 -65°	5.18
3	C1-S2-C3-C4 64°; S2-C3-C4-O5 -101°; C3-C4-O6-C7 -161°; C4-O6-C7-O8 42°; O6-C7-C9-S10 76°	6.72
4	C1-S2-C3-C4 59°; S2-C3-C4-O5 -130°; C3-C4-O6-C7 40°; C4-O6-C7-O8 21°; O6-C7-C9-S10 -84°	10.51